# Bonds broken and formed, calculated (isolated molecules, 298.15 K, bond dissociation enthalpies in kJ/mol, ±2 kJ/mol)

C=Cc1cccc(C=CCO)c1 + hydrogen sulfide, S → C=Cc1cccc(S)c1 + allyl alcohol, C=CCO; broken C-C in C=Cc1cccc(C=CCO)c1 488, S-H in hydrogen sulfide, S 380; formed C-S in C=Cc1cccc(S)c1 366, C-H in allyl alcohol, C=CCO 465; ΔH 868 - 831 = 37 kJ/mol

CCC(C=O)C=CC(=O)O + hydrogen sulfide, S → CCS + O=CCC=CC(=O)O; broken C-C in CCC(C=O)C=CC(=O)O 289, S-H in hydrogen sulfide, S 380; formed C-S in CCS 311, C-H in O=CCC=CC(=O)O 338; ΔH 669 - 649 = 20 kJ/mol